Calculated forces (±0.014 nN), one bond to hydrogen stretched or pressed. Atoms in the order of the SMILES, hydrogens last

molecule,bond,relaxed length (pm),length (pm),"force on H, away from its neighbour (nN)",energy above the relaxed shape (zJ)
C=CC[C@@](O)(OC)C(C)=O,C9–H20,108.9,141.5,-7.371,162
O=C/C(=C\O)C1CC1,C7–H13,108.0,129.6,-6.676,89
N[C@@H](Br)C(=O)NCCCl,C8–H17,108.5,141.0,-7.344,162
C=C(C)c1cccc(/C=C\[N+](=O)[O-])c1,C1–H16,108.0,118.8,-4.500,27
CN(C)CC(=O)/N=C/c1ccco1,C11–H24,107.5,94.6,11.178,64
C=CC[C@@H]1O[C@H]1c1ccco1,C3–H15,109.2,142.0,-6.958,155
C(/C=C\C1CC1)=C/Cc1ccccc1,C5–H20,107.9,94.9,10.749,61